# Calculated proton affinities of CS(=O)(=O)c1cc(-c2ccccc2)ccc1CN (isolated molecules, 298.15 K, ±0.03 eV)

| ion formed | atom | proton affinity (eV) |
| --- | --- | --- |
| CS(=O)(=O)c1cc(-c2ccccc2)ccc1C[NH3+] | N | 10.007 |